A distorted molecule: calculated positions (Å) and forces (eV/Å, ±0.009); atoms in the order of the SMILES, hydrogens last

# CC[C@@H](C)c1ccc(OC)cc1

Energy above the relaxed shape: 0.412 eV

atom x y z Fx Fy Fz
C1 -2.501 0.589 -1.707 -0.197 0.145 1.001
C2 -2.296 -0.892 -1.343 -0.589 2.091 1.828
C3 -1.701 -1.090 0.063 0.995 -0.051 -0.679
C4 -1.614 -2.570 0.410 1.019 0.312 0.853
C5 -0.320 -0.444 0.149 -1.242 0.239 0.756
C6 -0.079 0.553 1.100 -1.473 0.252 0.133
C7 1.153 1.168 1.203 0.697 0.529 0.377
C8 2.199 0.778 0.385 -0.990 -0.816 -0.853
O9 3.434 1.305 0.373 0.666 0.372 0.097
C10 3.706 2.323 1.323 -0.795 -1.051 0.810
C11 1.938 -0.221 -0.571 0.915 -0.051 -0.272
C12 0.698 -0.823 -0.711 0.983 2.096 2.263
H13 -1.565 1.140 -1.705 0.207 -0.117 -0.153
H14 -2.974 0.712 -2.671 -0.111 -0.025 -0.206
H15 -3.120 1.109 -0.945 0.139 -0.417 -0.434
H16 -3.229 -1.384 -1.343 -1.235 -0.617 -0.170
H17 -1.711 -1.327 -2.070 1.473 -1.146 -1.499
H18 -2.339 -0.619 0.792 -0.322 0.365 0.222
H19 -2.571 -3.025 0.379 -0.995 -0.468 -0.039
H20 -1.188 -2.728 1.430 -0.279 0.165 -0.747
H21 -0.975 -3.081 -0.297 0.204 -0.209 -0.166
H22 -0.933 0.947 1.726 1.089 -0.682 -0.684
H23 1.331 1.963 1.906 -0.249 0.075 0.217
H24 3.090 3.195 1.155 -0.238 0.207 0.058
H25 3.576 1.919 2.349 -0.195 0.375 -0.468
H26 4.725 2.577 1.235 1.111 0.270 -0.394
H27 2.777 -0.526 -1.197 -0.236 0.075 0.064
H28 0.570 -1.582 -1.373 -0.353 -1.917 -1.913